**Conformers of N#Cn1cc2ncc3c(c2c1C(=O)c1ccncc1)NCCCC3 (calculated, gas phase, atoms numbered as in the SMILES, hydrogens last, from a machine-learned potential, ±0.1 kcal/mol)**

conformer	shape	energy above the lowest (kcal/mol)
1	C10-C11-C12-O13 -28°; C11-C12-C14-C15 -41°; hydrogen bond N20-H···O13 1.84 Å	0.00
2	C10-C11-C12-O13 -28°; C11-C12-C14-C15 144°; hydrogen bond N20-H···O13 1.82 Å	0.09
3	C10-C11-C12-O13 28°; C11-C12-C14-C15 -142°; hydrogen bond N20-H···O13 1.83 Å	0.39
4	C10-C11-C12-O13 27°; C11-C12-C14-C15 -142°; hydrogen bond N20-H···O13 1.82 Å	0.44